## Bond lengths and angles, computed (isolated molecules, atoms numbered as in the SMILES, hydrogens last)

### C#CCCC(=O)/N=C/c1ccc(C)cc1

bond,length (Å)
C1#C2,1.205
C2-C3,1.461
C3-C4,1.524
C4-C5,1.505
C5=O6,1.210
C5-N7,1.415
N7=C8,1.279
C8-C9,1.460
C9:C10,1.393
C10:C11,1.391
C11:C12,1.392
C12-C13,1.501
C12:C14,1.401
C14:C15,1.383
C15:C9,1.399
C1-H16,1.061
C3-H17,1.089
C3-H18,1.090
C4-H19,1.091
C4-H20,1.092
C8-H21,1.093
C10-H22,1.083
C11-H23,1.082
C13-H24,1.089
C13-H25,1.088
C13-H26,1.090
C14-H27,1.082
C15-H28,1.081

angle,value (degrees)
C1-C2-C3,178.4
C2-C3-C4,111.5
C3-C4-C5,112.3
C4-C5-O6,123.7
C4-C5-N7,113.0
O6-C5-N7,123.3
C5-N7-C8,115.6
N7-C8-C9,122.7
C8-C9-C10,119.3
C8-C9-C15,121.5
C10-C9-C15,119.3
C9-C10-C11,120.4
C10-C11-C12,120.7
C11-C12-C13,121.2

### C#CCCC(=O)/N=C/c1ccc(N)cc1

bond,length (Å)
C1#C2,1.205
C2-C3,1.461
C3-C4,1.523
C4-C5,1.506
C5=O6,1.211
C5-N7,1.412
N7=C8,1.281
C8-C9,1.453
C9:C10,1.400
C10:C11,1.379
C11:C12,1.403
C12-N13,1.385
C12:C14,1.397
C14:C15,1.385
C15:C9,1.396
C1-H16,1.061
C3-H17,1.090
C3-H18,1.089
C4-H19,1.090
C4-H20,1.092
C8-H21,1.094
C10-H22,1.081
C11-H23,1.082
N13-H24,1.005
N13-H25,1.005
C14-H26,1.082
C15-H27,1.083

angle,value (degrees)
C1-C2-C3,178.5
C2-C3-C4,111.6
C3-C4-C5,112.3
C4-C5-O6,123.4
C4-C5-N7,113.1
O6-C5-N7,123.5
C5-N7-C8,115.6
N7-C8-C9,122.9
C8-C9-C10,121.6
C8-C9-C15,119.6
C10-C9-C15,118.7
C9-C10-C11,120.6
C10-C11-C12,120.5
C11-C12-N13,120.2

### C#CCCC(=O)/N=C\c1ccc(N)cc1

bond,length (Å)
C1#C2,1.206
C2-C3,1.462
C3-C4,1.526
C4-C5,1.516
C5=O6,1.211
C5-N7,1.390
N7=C8,1.274
C8-C9,1.464
C9:C10,1.399
C10:C11,1.383
C11:C12,1.398
C12-N13,1.385
C12:C14,1.400
C14:C15,1.382
C15:C9,1.401
C1-H16,1.061
C3-H17,1.089
C3-H18,1.090
C4-H19,1.091
C4-H20,1.092
C8-H21,1.089
C10-H22,1.083
C11-H23,1.082
N13-H24,1.005
N13-H25,1.005
C14-H26,1.082
C15-H27,1.080

angle,value (degrees)
C1-C2-C3,178.8
C2-C3-C4,112.8
C3-C4-C5,112.4
C4-C5-O6,123.2
C4-C5-N7,113.4
O6-C5-N7,122.9
C5-N7-C8,126.5
N7-C8-C9,130.4
C8-C9-C10,117.1
C8-C9-C15,124.8
C10-C9-C15,118.1
C9-C10-C11,121.6
C10-C11-C12,120.0
C11-C12-N13,120.7

### C#CCCC(=O)/N=C/c1ccncc1

bond,length (Å)
C1#C2,1.206
C2-C3,1.462
C3-C4,1.532
C4-C5,1.508
C5=O6,1.207
C5-N7,1.415
N7=C8,1.274
C8-C9,1.468
C9:C10,1.390
C10:C11,1.391
C11:N12,1.333
N12:C13,1.339
C13:C14,1.386
C14:C9,1.394
C1-H15,1.062
C3-H16,1.089
C3-H17,1.090
C4-H18,1.087
C4-H19,1.091
C8-H20,1.092
C10-H21,1.082
C11-H22,1.082
C13-H23,1.082
C14-H24,1.080

angle,value (degrees)
C1-C2-C3,177.4
C2-C3-C4,111.8
C3-C4-C5,112.6
C4-C5-O6,123.8
C4-C5-N7,113.6
O6-C5-N7,122.5
C5-N7-C8,116.4
N7-C8-C9,122.0
C8-C9-C10,119.8
C8-C9-C14,122.0
C10-C9-C14,118.2
C9-C10-C11,118.8
C10-C11-N12,123.6
C11-N12-C13,117.1

### C#CCCC(=O)/N=C\c1ccncc1

bond,length (Å)
C1#C2,1.205
C2-C3,1.462
C3-C4,1.526
C4-C5,1.514
C5=O6,1.209
C5-N7,1.396
N7=C8,1.270
C8-C9,1.477
C9:C10,1.395
C10:C11,1.388
C11:N12,1.335
N12:C13,1.335
C13:C14,1.390
C14:C9,1.394
C1-H15,1.062
C3-H16,1.090
C3-H17,1.089
C4-H18,1.091
C4-H19,1.092
C8-H20,1.089
C10-H21,1.082
C11-H22,1.082
C13-H23,1.082
C14-H24,1.079

angle,value (degrees)
C1-C2-C3,178.0
C2-C3-C4,112.2
C3-C4-C5,112.2
C4-C5-O6,123.7
C4-C5-N7,113.2
O6-C5-N7,122.5
C5-N7-C8,126.3
N7-C8-C9,129.4
C8-C9-C10,117.4
C8-C9-C14,124.8
C10-C9-C14,117.8
C9-C10-C11,119.2
C10-C11-N12,123.4
C11-N12-C13,116.9

### C=C(C)/C=N\C(=O)CC(=O)O

bond,length (Å)
C1=C2,1.340
C2-C3,1.498
C2-C4,1.469
C4=N5,1.272
N5-C6,1.373
C6=O7,1.220
C6-C8,1.513
C8-C9,1.524
C9=O10,1.200
C9-O11,1.332
C1-H12,1.080
C1-H13,1.081
C3-H14,1.087
C3-H15,1.089
C3-H16,1.091
C4-H17,1.087
C8-H18,1.086
C8-H19,1.093
O11-H20,0.979

angle,value (degrees)
C1-C2-C3,122.8
C1-C2-C4,116.4
C3-C2-C4,120.8
C2-C4-N5,128.7
C4-N5-C6,128.7
N5-C6-O7,122.6
N5-C6-C8,114.6
O7-C6-C8,122.3
C6-C8-C9,115.2
C8-C9-O10,121.2
C8-C9-O11,116.4
O10-C9-O11,122.4